Calculated isomers (gas phase, 298.15 K):

C10H17BFN3O3S (±0.013 eV)

{"isomer": "N[C@@H]1[C@H](CNc2nc(COB(O)O)cs2)CC[C@@H]1F", "enthalpy_above_the_lowest_of_these_ev": 0.139}
{"isomer": "N[C@@H]1[C@H](CNc2nc(COB(O)O)cs2)CC[C@H]1F", "enthalpy_above_the_lowest_of_these_ev": 0.152}
{"isomer": "N[C@@H]1[C@@H](CNc2nc(COB(O)O)cs2)CC[C@@H]1F", "enthalpy_above_the_lowest_of_these_ev": 0.000}
{"isomer": "N[C@@H]1[C@@H](CNc2nc(COB(O)O)cs2)CC[C@H]1F", "enthalpy_above_the_lowest_of_these_ev": 0.037}

C12H14O3 (±0.03 eV)

{"isomer": "CO[C@@H](O)/C=C/C(=O)c1ccc(C)cc1", "enthalpy_above_the_lowest_of_these_ev": 0.855}
{"isomer": "CC(=O)CC(=O)C[C@@H](O)c1ccccc1", "enthalpy_above_the_lowest_of_these_ev": 0.000}
{"isomer": "O=C(/C=C\\[C@@H](O)CO)Cc1ccccc1", "enthalpy_above_the_lowest_of_these_ev": 0.761}